Geometry (calculated, isolated molecules, Å, at the energy minimum):

49
C19H27NO2
H -0.29 -2.65 4.48
C -0.74 2.88 -0.42
C 1.53 1.13 -0.28
H 0.01 -0.28 -0.84
H 0.01 3.43 -2.36
H -1.79 3.04 -0.63
C -0.72 -2.20 3.60
C -2.14 -0.57 2.56
H -0.34 3.79 0.05
C -0.95 -2.16 1.17
H 1.56 -1.12 1.03
O -2.28 -0.68 -1.04
O -0.68 1.81 0.51
H 1.86 2.22 -3.46
H 0.73 -0.04 -3.01
C 1.05 -2.73 -0.29
H 3.46 0.25 -2.07
H -4.07 0.88 -0.53
H -3.20 1.46 0.91
C -0.48 -2.78 -0.13
H -0.42 1.72 -2.18
H 1.29 -3.08 -1.30
H 2.76 -1.42 -0.21
H 2.56 1.03 0.09
H 1.09 2.41 1.40
N 2.70 0.48 -2.68
C -1.58 -1.11 3.71
C 2.37 1.90 -2.55
C -1.85 -1.07 1.28
C 1.50 2.25 -1.32
C -2.54 -0.42 0.12
C 0.66 1.53 0.90
H 1.92 3.15 -0.85
H -4.39 0.17 1.06
H -0.95 -2.30 -0.97
H 3.31 2.45 -2.51
H 0.58 0.73 1.64
C 1.10 -0.22 -0.87
C -0.42 -2.70 2.34
H 1.77 -1.38 -2.59
C 1.68 -1.36 -0.03
C 1.54 -0.34 -2.35
H 1.52 -3.45 0.39
H -2.81 0.27 2.66
C -3.63 0.59 0.42
H 0.25 -3.54 2.26
H -0.79 -3.83 -0.14
C 0.05 2.57 -1.68
H -1.83 -0.70 4.68

Structure: CC(=O)c1ccccc1CCC[C@@H]1CNC[C@H]2CCOC[C@@H]12

49
C19H27NO2
H 4.86 -2.18 -0.04
H -1.09 -0.52 -2.46
C 3.50 -3.26 3.68
C -3.32 1.87 0.04
C 0.32 -1.32 1.49
H 1.47 0.01 0.23
H -0.04 1.93 0.31
C 1.38 -2.14 3.58
C -0.79 2.04 -2.87
H -1.80 -0.51 -0.16
H -3.07 3.06 -3.45
H -1.38 1.53 -3.65
C -4.14 3.30 -1.60
C -2.86 3.40 -2.43
C -1.75 2.54 -1.81
H 1.25 0.58 1.87
O -3.83 3.17 -0.23
H 4.46 -3.58 1.81
N 0.21 1.16 -2.29
C -2.36 1.36 -1.05
H 0.33 -0.74 -1.44
H 4.41 -3.85 -0.40
C 2.57 -2.58 1.54
H 0.52 -1.73 4.08
H -0.51 -1.22 2.20
C 4.11 -2.81 -0.53
H -0.04 -1.89 0.64
H -2.81 1.96 1.00
O 1.79 -2.41 -0.70
H -1.06 1.13 1.48
H 4.29 -3.73 4.25
C 2.73 -2.58 0.05
H 4.07 -2.59 -1.59
H -2.54 4.44 -2.49
H 2.30 -2.79 5.40
H -4.15 1.16 0.16
C 1.44 -2.05 2.19
C 2.39 -2.74 4.32
H -4.76 2.45 -1.93
H -4.75 4.20 -1.70
H -0.28 2.89 -3.34
C -1.29 0.39 -0.53
H -1.19 3.16 -1.10
C 3.59 -3.17 2.30
C -0.43 0.96 0.61
H 0.88 0.88 -2.99
H -2.95 0.80 -1.78
C -0.43 -0.03 -1.73
C 0.74 0.08 1.04

Structure: CC(=O)c1ccccc1CCC[C@@H]1CNC[C@H]2CCOC[C@H]12

27
C15H11Cl
H 2.45 -0.37 3.31
C -2.24 -0.40 -0.72
H -0.62 2.64 -0.97
C 4.34 -1.42 0.69
H -5.61 -0.44 -0.31
C -4.61 -0.04 -0.45
C 2.75 -0.53 2.28
C 1.51 0.15 -1.22
C 2.34 -0.31 -0.09
H 3.84 -1.15 -1.37
C -4.41 1.33 -0.52
H -5.25 2.00 -0.44
H -1.39 -1.07 -0.79
C 3.53 -0.98 -0.35
C 1.96 -0.09 1.23
C -3.13 1.84 -0.69
C -2.03 0.98 -0.79
H -2.98 2.91 -0.74
H -3.67 -1.97 -0.49
H 1.03 0.42 1.44
Cl 4.93 -1.75 3.31
C -0.69 1.56 -0.96
C 0.41 0.86 -1.10
C -3.52 -0.91 -0.55
C 3.94 -1.20 2.00
H 1.85 -0.12 -2.22
H 5.27 -1.94 0.50

Structure: Clc1ccc(C=C=Cc2ccccc2)cc1

15
C5H7NOS
C -0.15 -1.26 1.56
C -0.32 0.04 1.26
S 0.80 -1.44 -2.10
C 0.31 -0.95 -0.51
O 0.26 -1.92 0.42
H 0.98 0.01 -3.94
H 1.36 0.87 -2.42
N -0.02 0.23 -0.10
H -0.95 0.82 3.14
H 0.02 1.94 2.16
H -1.66 1.62 1.73
C 0.69 0.17 -2.90
H -0.25 -1.86 2.44
C -0.75 1.17 2.12
H -0.33 0.55 -2.85

Structure: CSc1nc(C)co1

17
C5H8F3N
F -0.26 2.10 1.39
C 1.27 0.13 -0.72
H 1.93 -1.69 0.24
H -2.20 -1.62 1.50
H 1.19 0.53 -1.73
C -1.96 -0.66 1.05
N -0.67 -0.80 0.37
C -0.61 1.64 0.15
C -0.07 0.24 -0.04
H -1.94 0.10 1.83
C 1.77 -1.29 -0.76
F 3.00 -1.29 -1.42
H 1.10 -1.94 -1.30
F -0.07 2.49 -0.75
H -1.70 1.70 0.07
H 1.98 0.77 -0.20
H -2.74 -0.43 0.33

Structure: C/N=C(/CCF)C(F)F